Calculated conformers of COc1ccc([C@@H]2CC[C@H](C3CCC3)C2=O)cc1 (isolated molecules, atoms numbered as in the SMILES, hydrogens last, ±0.4 kJ/mol):

conformer: shape | energy above the lowest (kJ/mol)
- 1: C1-O2-C3-C4 -1°; C5-C6-C7-C8 173°; C9-C10-C11-C12 -58° | 0.00
- 2: C1-O2-C3-C4 1°; C5-C6-C7-C8 -3°; C9-C10-C11-C12 50° | 0.08
- 3: C1-O2-C3-C4 179°; C5-C6-C7-C8 69°; C9-C10-C11-C12 71° | 1.03
- 4: C1-O2-C3-C4 2°; C5-C6-C7-C8 76°; C9-C10-C11-C12 73° | 1.55
- 5: C1-O2-C3-C4 180°; C5-C6-C7-C8 -172°; C9-C10-C11-C12 171° | 2.33